**Electron affinities of radicals, calculated (gas phase, 298.15 K, ±0.6 kcal/mol)**

radical,anion,electron affinity (kcal/mol)
Cc1ccc(C(Br)CCC[NH])cc1,Cc1ccc(C(Br)CCC[NH-])cc1,27.1